## Bond strengths, computed (gas phase, 298.15 K, some bonds left out, machine-learned potential, ±0.5 kcal/mol)

### CC(=O)CC(C)(C)C(C)(C)C

bond: radicals formed; bond dissociation enthalpy (kcal/mol)
C-C: C[C](C)CC(C)=O + tert-butyl radical (C[C](C)C); 76.7
C-C: [CH2]C(C)=O + C[C](C)C(C)(C)C; 77.1
C-C: acetyl radical (C[C]=O) + [CH2]C(C)(C)C(C)(C)C; 81.5
C-C: C[C](CC(C)=O)C(C)(C)C + methyl radical ([CH3]); 82.3
C-C: methyl radical ([CH3]) + CC(C)(C)C(C)(C)C[C]=O; 82.8
C-C: C[C](C)C(C)(C)CC(C)=O + methyl radical ([CH3]); 83.3
C-H: CC(=O)[CH]C(C)(C)C(C)(C)C + hydrogen atom ([H]); 91.7
C-H: [CH2]C(=O)CC(C)(C)C(C)(C)C + hydrogen atom ([H]); 95.7
C-H: [CH2]C(C)(C)C(C)(C)CC(C)=O + hydrogen atom ([H]); 101.5
C-H: [CH2]C(C)(CC(C)=O)C(C)(C)C + hydrogen atom ([H]); 101.8

### CC(=O)CC(C)(C)C(F)(F)F

C-C: [CH2]C(C)=O + C[C](C)C(F)(F)F; 81.8
C-C: acetyl radical (C[C]=O) + [CH2]C(C)(C)C(F)(F)F; 83.3
C-C: methyl radical ([CH3]) + CC(C)(C[C]=O)C(F)(F)F; 84.6
C-C: C[C](CC(C)=O)C(F)(F)F + methyl radical ([CH3]); 88.4
C-H: CC(=O)[CH]C(C)(C)C(F)(F)F + hydrogen atom ([H]); 93.2
C-H: [CH2]C(=O)CC(C)(C)C(F)(F)F + hydrogen atom ([H]); 96.5
C-C: C[C](C)CC(C)=O + F[C](F)F; 97.2
C-H: [CH2]C(C)(CC(C)=O)C(F)(F)F + hydrogen atom ([H]); 103.0
C-F: CC(=O)CC(C)(C)[C](F)F + fluorine atom ([F]); 127.9

### CC(=O)CC(C)(C)CN

C-C: C[C](C)CC(C)=O + [CH2]N; 79.9
C-C: [CH2]C(C)=O + C[C](C)CN; 82.3
C-C: acetyl radical (C[C]=O) + [CH2]C(C)(C)CN; 84.4
C-C: methyl radical ([CH3]) + CC(C)(CN)C[C]=O; 84.6
C-C: C[C](CN)CC(C)=O + methyl radical ([CH3]); 87.2
C-N: [CH2]C(C)(C)CC(C)=O + amino radical ([NH2]); 87.9
C-H: CC(=O)[CH]C(C)(C)CN + hydrogen atom ([H]); 93.2
C-H: CC(=O)CC(C)(C)[CH]N + hydrogen atom ([H]); 93.2
C-H: [CH2]C(=O)CC(C)(C)CN + hydrogen atom ([H]); 95.6
N-H: CC(=O)CC(C)(C)C[NH] + hydrogen atom ([H]); 99.2
C-H: [CH2]C(C)(CN)CC(C)=O + hydrogen atom ([H]); 101.9

### CC(=O)CC(C)(C)N

C-C: [CH2]C(C)=O + C[C](C)N; 77.0
C-C: C[C](N)CC(C)=O + methyl radical ([CH3]); 81.6
C-C: acetyl radical (C[C]=O) + [CH2]C(C)(C)N; 84.1
C-C: methyl radical ([CH3]) + CC(C)(N)C[C]=O; 84.4
C-N: C[C](C)CC(C)=O + amino radical ([NH2]); 86.0
C-H: CC(=O)[CH]C(C)(C)N + hydrogen atom ([H]); 93.0
C-H: [CH2]C(=O)CC(C)(C)N + hydrogen atom ([H]); 97.2
N-H: CC(=O)CC(C)(C)[NH] + hydrogen atom ([H]); 101.7
C-H: [CH2]C(C)(N)CC(C)=O + hydrogen atom ([H]); 101.7

### CC(=O)CC(C)(C)O

C-C: [CH2]C(C)=O + C[C](C)O; 82.1
C-C: C[C](O)CC(C)=O + methyl radical ([CH3]); 85.0
C-C: methyl radical ([CH3]) + CC(C)(O)C[C]=O; 85.3
C-C: acetyl radical (C[C]=O) + [CH2]C(C)(C)O; 86.3
C-H: CC(=O)[CH]C(C)(C)O + hydrogen atom ([H]); 93.7
C-H: [CH2]C(=O)CC(C)(C)O + hydrogen atom ([H]); 96.4
C-O: C[C](C)CC(C)=O + hydroxyl radical ([OH]); 97.7
O-H: CC(=O)CC(C)(C)[O] + hydrogen atom ([H]); 109.2

### CC(=O)CC(C)(C)OC(C)=O

C-C: [CH2]C(C)=O + C[C](C)OC(C)=O; 82.3
C-C: acetyl radical (C[C]=O) + [CH2]C(C)(C)OC(C)=O; 83.6
C-C: methyl radical ([CH3]) + CC(=O)OC(C)(C)C[C]=O; 84.6
C-O: C[C](C)CC(C)=O + CC([O])=O; 87.5
C-C: C[C](CC(C)=O)OC(C)=O + methyl radical ([CH3]); 88.1
C-C: CC(=O)CC(C)(C)O[C]=O + methyl radical ([CH3]); 91.8
C-H: CC(=O)[CH]C(C)(C)OC(C)=O + hydrogen atom ([H]); 92.9
C-H: [CH2]C(=O)CC(C)(C)OC(C)=O + hydrogen atom ([H]); 96.6
C-H: [CH2]C(=O)OC(C)(C)CC(C)=O + hydrogen atom ([H]); 98.5
C-O: CC(=O)CC(C)(C)[O] + acetyl radical (C[C]=O); 99.1
C-H: [CH2]C(C)(CC(C)=O)OC(C)=O + hydrogen atom ([H]); 103.2

### CC(=O)CC(C)(C)S(C)(=O)=O

C-S: C[C](C)CC(C)=O + C[S](=O)=O; 69.6
C-S: CC(=O)CC(C)(C)[S](=O)=O + methyl radical ([CH3]); 69.7
C-C: [CH2]C(C)=O + C[C](C)S(C)(=O)=O; 81.0
C-C: acetyl radical (C[C]=O) + [CH2]C(C)(C)S(C)(=O)=O; 82.2
C-C: methyl radical ([CH3]) + CC(C)(C[C]=O)S(C)(=O)=O; 85.0
C-C: C[C](CC(C)=O)S(C)(=O)=O + methyl radical ([CH3]); 85.3
C-H: CC(=O)[CH]C(C)(C)S(C)(=O)=O + hydrogen atom ([H]); 92.8
C-H: [CH2]C(=O)CC(C)(C)S(C)(=O)=O + hydrogen atom ([H]); 97.0
C-H: [CH2]C(C)(CC(C)=O)S(C)(=O)=O + hydrogen atom ([H]); 100.9
C-H: [CH2]S(=O)(=O)C(C)(C)CC(C)=O + hydrogen atom ([H]); 104.3

### CC(=O)NC(C)(C)C

C-C: C[C](C)NC(C)=O + methyl radical ([CH3]); 84.9
C-C: methyl radical ([CH3]) + CC(C)(C)N[C]=O; 86.9
C-N: CC([NH])=O + tert-butyl radical (C[C](C)C); 94.1
C-N: acetyl radical (C[C]=O) + CC(C)(C)[NH]; 95.6
C-H: [CH2]C(=O)NC(C)(C)C + hydrogen atom ([H]); 98.4
C-H: [CH2]C(C)(C)NC(C)=O + hydrogen atom ([H]); 103.2
N-H: CC(=O)[N]C(C)(C)C + hydrogen atom ([H]); 107.8